## Enthalpies of isomers of C12H20N2 (calculated, gas phase, 298.15 K, from a machine-learned potential, ±0.2 kcal/mol)

isomer: ΔH relative to the lowest isomer listed (kcal/mol)
C(=N\[C@H]1CC[C@H]2NCCC[C@@H]21)/C1CC1: 0.0
C(=N\[C@H]1CC[C@H]2NCCC[C@H]21)/C1CC1: 1.9
C(=N/[C@H]1CC[C@@H]2NCCC[C@H]12)/C1CC1: 2.0
C(=N/[C@H]1CC[C@@H]2NCCC[C@@H]12)/C1CC1: 3.9